Conformers, computed (isolated molecules, atoms numbered as in the SMILES, hydrogens last, ±0.1 kcal/mol)

**CS/C=C\CCCO**

{"conformer": "1", "shape": "C1-S2-C3-C4 -148°; C3-C4-C5-C6 107°; C4-C5-C6-C7 -62°; C5-C6-C7-O8 -60°; C6-C7-O8-H20 75°", "delta_e_kcal_per_mol": 0.00}
{"conformer": "2", "shape": "C1-S2-C3-C4 176°; C3-C4-C5-C6 -108°; C4-C5-C6-C7 78°; C5-C6-C7-O8 -69°; C6-C7-O8-H20 76°", "delta_e_kcal_per_mol": 2.13}
{"conformer": "3", "shape": "C1-S2-C3-C4 -159°; C3-C4-C5-C6 -104°; C4-C5-C6-C7 68°; C5-C6-C7-O8 -180°; C6-C7-O8-H20 177°", "delta_e_kcal_per_mol": 2.64}

**NN(C(=O)[C@]12CC[C@@H]1CNC2)c1nnon1**

{"conformer": "1", "shape": "H17-N1-N2-C3 2°; N1-N2-C3-O4 4°; N2-C3-C5-C6 -79°; N1-N2-C12-N13 169°; hydrogen bond N1-H···O4 2.02 Å", "delta_e_kcal_per_mol": 0.00}
{"conformer": "2", "shape": "H17-N1-N2-C3 59°; N1-N2-C3-O4 4°; N2-C3-C5-C6 -84°; N1-N2-C12-N13 -12°", "delta_e_kcal_per_mol": 0.46}
{"conformer": "3", "shape": "H17-N1-N2-C3 -95°; N1-N2-C3-O4 5°; N2-C3-C5-C6 -85°; N1-N2-C12-N13 177°", "delta_e_kcal_per_mol": 0.82}
{"conformer": "4", "shape": "H17-N1-N2-C3 -124°; N1-N2-C3-O4 -178°; N2-C3-C5-C6 -81°; N1-N2-C12-N13 0°", "delta_e_kcal_per_mol": 1.22}
{"conformer": "5", "shape": "H17-N1-N2-C3 -124°; N1-N2-C3-O4 -173°; N2-C3-C5-C6 -84°; N1-N2-C12-N13 -2°", "delta_e_kcal_per_mol": 2.04}

**NC(=O)c1c(/N=C/N2CCCC2)ccc2c1[C@H](CCO)CC2**

{"conformer": "1", "shape": "H23-N1-C2-O3 8°; N1-C2-C4-C5 26°; C4-C5-N6-C7 135°; N6-C7-N8-C9 175°; C16-C17-C18-C19 158°; hydrogen bond N1-H···N6 1.93 Å; hydrogen bond O20-H···O3 1.96 Å", "delta_e_kcal_per_mol": 0.00}
{"conformer": "2", "shape": "H23-N1-C2-O3 -5°; N1-C2-C4-C5 -17°; C4-C5-N6-C7 -136°; N6-C7-N8-C9 -175°; C16-C17-C18-C19 159°; hydrogen bond N1-H···N6 1.88 Å; hydrogen bond O20-H···O3 1.97 Å", "delta_e_kcal_per_mol": 0.41}
{"conformer": "3", "shape": "H23-N1-C2-O3 -171°; N1-C2-C4-C5 -16°; C4-C5-N6-C7 -137°; N6-C7-N8-C9 -180°; C16-C17-C18-C19 159°; hydrogen bond N1-H···N6 1.87 Å; hydrogen bond O20-H···O3 1.95 Å", "delta_e_kcal_per_mol": 0.50}
{"conformer": "4", "shape": "H23-N1-C2-O3 -166°; N1-C2-C4-C5 -39°; C4-C5-N6-C7 -74°; N6-C7-N8-C9 176°; C16-C17-C18-C19 72°; hydrogen bond N1-H···N6 2.16 Å; hydrogen bond O20-H···O3 1.91 Å", "delta_e_kcal_per_mol": 1.52}
{"conformer": "5", "shape": "H23-N1-C2-O3 -12°; N1-C2-C4-C5 -35°; C4-C5-N6-C7 -136°; N6-C7-N8-C9 2°; C16-C17-C18-C19 68°; hydrogen bond N1-H···N6 1.96 Å", "delta_e_kcal_per_mol": 3.71}

**NC(=O)c1c(/N=C\N2CCCC2)ccc2c1[C@H](CCO)CC2**

{"conformer": "1", "shape": "H23-N1-C2-O3 -165°; N1-C2-C4-C5 -34°; C4-C5-N6-C7 -115°; N6-C7-N8-C9 176°; C16-C17-C18-C19 72°; hydrogen bond N1-H···N6 1.99 Å; hydrogen bond O20-H···O3 1.90 Å", "delta_e_kcal_per_mol": 0.00}
{"conformer": "2", "shape": "H23-N1-C2-O3 -4°; N1-C2-C4-C5 -21°; C4-C5-N6-C7 -122°; N6-C7-N8-C9 18°; C16-C17-C18-C19 159°; hydrogen bond N1-H···N6 1.92 Å; hydrogen bond O20-H···O3 1.97 Å", "delta_e_kcal_per_mol": 1.29}
{"conformer": "3", "shape": "H23-N1-C2-O3 -10°; N1-C2-C4-C5 -32°; C4-C5-N6-C7 -121°; N6-C7-N8-C9 179°; C16-C17-C18-C19 159°; hydrogen bond N1-H···N6 1.97 Å", "delta_e_kcal_per_mol": 4.34}

**CC(=O)C/C(O)=C/C(=O)O**

{"conformer": "1", "shape": "C1-C2-C4-C5 -80°; C2-C4-C5-O6 77°; C4-C5-O6-H16 -178°; C5-C7-C8-O9 0°; C7-C8-O10-H18 180°; hydrogen bond O6-H···O9 1.70 Å", "delta_e_kcal_per_mol": 0.00}
{"conformer": "2", "shape": "C1-C2-C4-C5 85°; C2-C4-C5-O6 -72°; C4-C5-O6-H16 179°; C5-C7-C8-O9 1°; C7-C8-O10-H18 -180°; hydrogen bond O6-H···O9 1.71 Å", "delta_e_kcal_per_mol": 0.03}
{"conformer": "3", "shape": "C1-C2-C4-C5 -40°; C2-C4-C5-O6 -62°; C4-C5-O6-H16 -180°; C5-C7-C8-O9 0°; C7-C8-O10-H18 180°; hydrogen bond O6-H···O9 1.72 Å", "delta_e_kcal_per_mol": 0.05}
{"conformer": "4", "shape": "C1-C2-C4-C5 78°; C2-C4-C5-O6 -83°; C4-C5-O6-H16 178°; C5-C7-C8-O9 -1°; C7-C8-O10-H18 -1°; hydrogen bond O6-H···O9 1.68 Å", "delta_e_kcal_per_mol": 4.24}
{"conformer": "5", "shape": "C1-C2-C4-C5 -35°; C2-C4-C5-O6 -62°; C4-C5-O6-H16 180°; C5-C7-C8-O9 1°; C7-C8-O10-H18 0°; hydrogen bond O6-H···O9 1.69 Å", "delta_e_kcal_per_mol": 4.73}

**O=C(O)c1ncc(/C=N/O)nn1**

{"conformer": "1", "shape": "O1-C2-O3-H13 -180°; O1-C2-C4-N5 0°; C6-C7-C8-N9 0°; C8-N9-O10-H16 180°; hydrogen bond O3-H···N12 1.99 Å", "delta_e_kcal_per_mol": 0.00}
{"conformer": "2", "shape": "O1-C2-O3-H13 180°; O1-C2-C4-N5 -180°; C6-C7-C8-N9 -1°; C8-N9-O10-H16 180°; hydrogen bond O3-H···N5 2.01 Å", "delta_e_kcal_per_mol": 1.68}
{"conformer": "3", "shape": "O1-C2-O3-H13 0°; O1-C2-C4-N5 0°; C6-C7-C8-N9 0°; C8-N9-O10-H16 -180°", "delta_e_kcal_per_mol": 2.42}
{"conformer": "4", "shape": "O1-C2-O3-H13 -180°; O1-C2-C4-N5 -1°; C6-C7-C8-N9 179°; C8-N9-O10-H16 180°; hydrogen bond O3-H···N12 2.00 Å", "delta_e_kcal_per_mol": 4.28}
{"conformer": "5", "shape": "O1-C2-O3-H13 -180°; O1-C2-C4-N5 -180°; C6-C7-C8-N9 -180°; C8-N9-O10-H16 180°; hydrogen bond O3-H···N5 2.02 Å", "delta_e_kcal_per_mol": 6.26}